Bond dissociation enthalpies, computed (isolated molecules, 298.15 K, machine-learned potential, ±2 kJ/mol)

Cc1ccc(C2C=CCCC2F)cc1:

bond: radicals formed; bond dissociation enthalpy (kJ/mol)
- C-F: Cc1ccc(C2[CH]CCC=C2)cc1 + fluorine atom ([F]); 482
- C-H: Cc1[c]cc(C2C=CCCC2F)cc1 + hydrogen atom ([H]); 470
- C-H: Cc1c[c]c(C2C=CCCC2F)cc1 + hydrogen atom ([H]); 470
- C-H: Cc1ccc(C2[C]=CCCC2F)cc1 + hydrogen atom ([H]); 460
- C-H: Cc1ccc(C2C=[C]CCC2F)cc1 + hydrogen atom ([H]); 458
- C-C: methyl radical ([CH3]) + FC1CCC=CC1c1cc[c]cc1; 433
- C-H: Cc1ccc(C2C=CC[CH]C2F)cc1 + hydrogen atom ([H]); 418
- C-H: Cc1ccc(C2C=CCC[C]2F)cc1 + hydrogen atom ([H]); 415
- C-H: [CH2]c1ccc(C2C=CCCC2F)cc1 + hydrogen atom ([H]); 374
- C-C: Cc1cc[c]cc1 + FC1[CH]C=CCC1; 369
- C-H: Cc1ccc(C2C=C[CH]CC2F)cc1 + hydrogen atom ([H]); 352
- C-H: Cc1ccc([C]2C=CCCC2F)cc1 + hydrogen atom ([H]); 327

Cc1ccc(C2C=CCCC2[SiH3])cc1:

- C-H: Cc1c[c]c(C2C=CCCC2[SiH3])cc1 + hydrogen atom ([H]); 471
- C-H: Cc1[c]cc(C2C=CCCC2[SiH3])cc1 + hydrogen atom ([H]); 470
- C-H: Cc1ccc(C2[C]=CCCC2[SiH3])cc1 + hydrogen atom ([H]); 459
- C-H: Cc1ccc(C2C=[C]CCC2[SiH3])cc1 + hydrogen atom ([H]); 456
- C-C: methyl radical ([CH3]) + [SiH3]C1CCC=CC1c1cc[c]cc1; 433
- C-H: Cc1ccc(C2C=CC[CH]C2[SiH3])cc1 + hydrogen atom ([H]); 407
- C-H: Cc1ccc(C2C=CCC[C]2[SiH3])cc1 + hydrogen atom ([H]); 394
- Si-H: Cc1ccc(C2C=CCCC2[SiH2])cc1 + hydrogen atom ([H]); 388
- C-H: [CH2]c1ccc(C2C=CCCC2[SiH3])cc1 + hydrogen atom ([H]); 377
- C-C: Cc1cc[c]cc1 + [SiH3]C1[CH]C=CCC1; 359
- C-H: Cc1ccc(C2C=C[CH]CC2[SiH3])cc1 + hydrogen atom ([H]); 351
- C-Si: Cc1ccc(C2[CH]CCC=C2)cc1 + [SiH3]; 349
- C-H: Cc1ccc([C]2C=CCCC2[SiH3])cc1 + hydrogen atom ([H]); 318

Cc1ccc(C2CCC=CC2CCO)cc1:

- C-H: Cc1[c]cc(C2CCC=CC2CCO)cc1 + hydrogen atom ([H]); 471
- C-H: Cc1c[c]c(C2CCC=CC2CCO)cc1 + hydrogen atom ([H]); 470
- C-H: Cc1ccc(C2CC[C]=CC2CCO)cc1 + hydrogen atom ([H]); 458
- C-H: Cc1ccc(C2CCC=[C]C2CCO)cc1 + hydrogen atom ([H]); 456
- O-H: Cc1ccc(C2CCC=CC2CC[O])cc1 + hydrogen atom ([H]); 441
- C-C: methyl radical ([CH3]) + OCCC1C=CCCC1c1cc[c]cc1; 434
- C-C: Cc1cc[c]cc1 + OCCC1[CH]CCC=C1; 428
- C-H: Cc1ccc(C2[CH]CC=CC2CCO)cc1 + hydrogen atom ([H]); 415
- C-H: Cc1ccc(C2CCC=CC2[CH]CO)cc1 + hydrogen atom ([H]); 411
- C-H: Cc1ccc(C2CCC=CC2C[CH]O)cc1 + hydrogen atom ([H]); 397
- C-O: [CH2]CC1C=CCCC1c1ccc(C)cc1 + hydroxyl radical ([OH]); 393
- C-H: [CH2]c1ccc(C2CCC=CC2CCO)cc1 + hydrogen atom ([H]); 377
- C-H: Cc1ccc([C]2CCC=CC2CCO)cc1 + hydrogen atom ([H]); 370
- C-C: [CH2]C1C=CCCC1c1ccc(C)cc1 + [CH2]O; 364
- C-H: Cc1ccc(C2C[CH]C=CC2CCO)cc1 + hydrogen atom ([H]); 352
- C-H: Cc1ccc(C2CCC=C[C]2CCO)cc1 + hydrogen atom ([H]); 342
- C-C: Cc1ccc(C2[CH]C=CCC2)cc1 + [CH2]CO; 310

ClC1C=CCCC1c1ccncc1:

- C-H: ClC1C=CCCC1c1[c]cncc1 + hydrogen atom ([H]); 472
- C-H: ClC1[C]=CCCC1c1ccncc1 + hydrogen atom ([H]); 466
- C-H: ClC1C=[C]CCC1c1ccncc1 + hydrogen atom ([H]); 460
- C-H: ClC1C=CCCC1c1c[c]ncc1 + hydrogen atom ([H]); 449
- C-C: ClC1[CH]CCC=C1 + [c]1ccncc1; 418
- C-H: ClC1C=CC[CH]C1c1ccncc1 + hydrogen atom ([H]); 414
- C-H: ClC1C=CCC[C]1c1ccncc1 + hydrogen atom ([H]); 365
- C-H: ClC1C=C[CH]CC1c1ccncc1 + hydrogen atom ([H]); 351
- C-H: Cl[C]1C=CCCC1c1ccncc1 + hydrogen atom ([H]); 345
- C-Cl: chlorine atom ([Cl]) + [CH]1C=CCCC1c1ccncc1; 290

ClCC1C=CCCC1:

- C-H: ClCC1[C]=CCCC1 + hydrogen atom ([H]); 458
- C-H: ClCC1C=[C]CCC1 + hydrogen atom ([H]); 457
- C-H: ClCC1[CH]CCC=C1 + hydrogen atom ([H]); 416
- C-H: ClCC1C=CC[CH]C1 + hydrogen atom ([H]); 412
- C-H: Cl[CH]C1C=CCCC1 + hydrogen atom ([H]); 409
- C-Cl: chlorine atom ([Cl]) + [CH2]C1C=CCCC1; 359
- C-H: ClCC1C=C[CH]CC1 + hydrogen atom ([H]); 351
- C-H: ClC[C]1C=CCCC1 + hydrogen atom ([H]); 343
- C-C: [CH2]Cl + [CH]1C=CCCC1; 305

ClCC1CC=CCC1:

- C-H: ClCC1CC=[C]CC1 + hydrogen atom ([H]); 459
- C-H: ClCC1C[C]=CCC1 + hydrogen atom ([H]); 459
- C-H: ClCC1[CH]CC=CC1 + hydrogen atom ([H]); 415
- C-H: Cl[CH]C1CC=CCC1 + hydrogen atom ([H]); 409
- C-H: ClC[C]1CC=CCC1 + hydrogen atom ([H]); 399
- C-C: [CH2]Cl + [CH]1CC=CCC1; 370
- C-Cl: chlorine atom ([Cl]) + [CH2]C1CC=CCC1; 357
- C-H: ClCC1[CH]C=CCC1 + hydrogen atom ([H]); 354
- C-H: ClCC1C[CH]C=CC1 + hydrogen atom ([H]); 352

ClCC1CCC=CC1Br:

- C-H: ClCC1CCC=[C]C1Br + hydrogen atom ([H]); 466
- C-H: ClCC1CC[C]=CC1Br + hydrogen atom ([H]); 460
- C-H: ClCC1[CH]CC=CC1Br + hydrogen atom ([H]); 417
- C-H: Cl[CH]C1CCC=CC1Br + hydrogen atom ([H]); 411
- C-H: ClC[C]1CCC=CC1Br + hydrogen atom ([H]); 391
- C-Cl: chlorine atom ([Cl]) + [CH2]C1CCC=CC1Br; 359
- C-C: [CH2]Cl + BrC1[CH]CCC=C1; 355
- C-H: ClCC1CCC=C[C]1Br + hydrogen atom ([H]); 355
- C-H: ClCC1C[CH]C=CC1Br + hydrogen atom ([H]); 347
- C-Br: ClCC1[CH]C=CCC1 + bromine atom ([Br]); 238

Clc1ccc(C2C=CCCC2)cc1:

- C-H: Clc1[c]cc(C2C=CCCC2)cc1 + hydrogen atom ([H]); 478
- C-H: Clc1c[c]c(C2C=CCCC2)cc1 + hydrogen atom ([H]); 472
- C-H: Clc1ccc(C2[C]=CCCC2)cc1 + hydrogen atom ([H]); 460
- C-H: Clc1ccc(C2C=[C]CCC2)cc1 + hydrogen atom ([H]); 457
- C-H: Clc1ccc(C2[CH]CCC=C2)cc1 + hydrogen atom ([H]); 416
- C-H: Clc1ccc(C2C=CC[CH]C2)cc1 + hydrogen atom ([H]); 414
- C-Cl: chlorine atom ([Cl]) + [c]1ccc(C2C=CCCC2)cc1; 407
- C-C: Clc1cc[c]cc1 + [CH]1C=CCCC1; 367
- C-H: Clc1ccc(C2C=C[CH]CC2)cc1 + hydrogen atom ([H]); 352
- C-H: Clc1ccc([C]2C=CCCC2)cc1 + hydrogen atom ([H]); 323